**Geometry and vibrations, calculated (isolated molecules, Å, at the energy minimum)**

C(=C/C1CC1)/c1ccccc1, C11H12

23
C11H12
C -1.3290 -0.1183 0.7802
C -0.9802 1.1582 0.9991
C 0.1528 1.8898 0.4088
C 0.1216 3.3962 0.4379
C 1.0781 2.6616 1.3246
C -0.6191 -1.1074 -0.0448
C 0.7771 -1.1696 -0.1054
C 1.4123 -2.1340 -0.8787
C 0.6660 -3.0587 -1.6009
C -0.7228 -3.0199 -1.5346
C -1.3561 -2.0582 -0.7586
H -2.2446 -0.4697 1.2416
H -1.6121 1.7393 1.6635
H 0.6131 1.4398 -0.4581
H -0.7379 3.8599 0.8992
H 0.5214 3.9216 -0.4152
H 2.1271 2.6807 1.0712
H 0.8621 2.6253 2.3816
H 1.3654 -0.4772 0.4800
H 2.4924 -2.1708 -0.9070
H 1.1618 -3.8105 -2.1985
H -1.3124 -3.7421 -2.0816
H -2.4368 -2.0361 -0.7041

Frequencies (harmonic, cm-1): 36, 57, 114, 178, 226, 286, 320, 413, 437, 503, 566, 625, 674, 711, 733, 768, 785, 810, 837, 863, 891, 920, 941, 967, 985, 992, 1005, 1017, 1050, 1051, 1077, 1100, 1142, 1147, 1172, 1200, 1206, 1222, 1224, 1278, 1329, 1351, 1358, 1457, 1474, 1484, 1512, 1533, 1623, 1651, 1694, 3134, 3144, 3148, 3161, 3174, 3181, 3187, 3192, 3199, 3207, 3231, 3245
Zero-point energy: 123.2 kcal/mol
Entropy at 298.15 K (vibrations below 60 cm^-1 counted as 60): 406.7 J/(mol K)
Rotational constants (GHz): 2.766, 0.589, 0.518

C(=C\C1CC1)/c1ccccc1, C11H12

23
C11H12
C -0.2833 0.1471 0.4329
C -0.7392 1.1855 -0.2774
C -1.2144 2.4653 0.2914
C -0.2443 3.6110 0.4600
C -0.8180 2.9171 1.6644
C 0.2094 -1.1203 -0.1207
C 0.5842 -1.2657 -1.4615
C 1.0161 -2.4909 -1.9489
C 1.0942 -3.5965 -1.1058
C 0.7430 -3.4621 0.2318
C 0.3087 -2.2341 0.7176
H -0.2982 0.2107 1.5155
H -0.7797 1.1120 -1.3596
H -2.2040 2.7605 -0.0335
H -0.5886 4.6067 0.2272
H 0.7897 3.4106 0.2233
H -0.1519 2.2870 2.2331
H -1.5544 3.4446 2.2504
H 0.5524 -0.4115 -2.1234
H 1.3029 -2.5826 -2.9872
H 1.4345 -4.5485 -1.4871
H 0.8072 -4.3113 0.8978
H 0.0337 -2.1345 1.7597

Frequencies (harmonic, cm-1): 33, 75, 88, 132, 214, 269, 339, 410, 436, 472, 520, 626, 629, 703, 754, 782, 821, 826, 853, 854, 866, 929, 933, 987, 988, 1004, 1017, 1030, 1049, 1050, 1082, 1100, 1121, 1136, 1172, 1200, 1204, 1224, 1237, 1302, 1334, 1342, 1362, 1412, 1471, 1484, 1515, 1532, 1625, 1650, 1703, 3140, 3146, 3150, 3154, 3156, 3173, 3180, 3190, 3197, 3208, 3234, 3247
Zero-point energy: 123.1 kcal/mol
Entropy at 298.15 K (vibrations below 60 cm^-1 counted as 60): 410.8 J/(mol K)
Rotational constants (GHz): 3.738, 0.481, 0.440

C(=C/C1CC1)/c1ccco1, C9H10O

20
C9H10O
C 0.2142 -0.8016 -1.1551
C 0.6480 0.4700 -1.1732
C 0.5436 1.4896 -0.1209
C 1.6721 2.4871 0.0145
C 0.3612 2.9276 -0.5529
C -0.4624 -1.5247 -0.1037
C -0.9431 -2.8021 -0.0867
C -1.5195 -3.0077 1.2035
C -1.3478 -1.8449 1.8766
O -0.7074 -0.9296 1.1009
H 0.3755 -1.4009 -2.0418
H 1.1365 0.8019 -2.0841
H 0.0520 1.1986 0.7915
H 1.9318 2.8062 1.0117
H 2.5060 2.3814 -0.6636
H 0.3095 3.1173 -1.6147
H -0.2784 3.5491 0.0542
H -0.8899 -3.5019 -0.9019
H -1.9945 -3.8961 1.5790
H -1.6076 -1.5192 2.8665

Frequencies (harmonic, cm-1): 49, 53, 120, 169, 254, 310, 313, 513, 590, 606, 680, 722, 742, 768, 781, 821, 833, 878, 885, 900, 911, 940, 965, 983, 1033, 1050, 1075, 1105, 1140, 1140, 1187, 1206, 1222, 1241, 1269, 1318, 1354, 1429, 1442, 1474, 1510, 1540, 1606, 1705, 3136, 3144, 3149, 3180, 3231, 3232, 3247, 3258, 3269, 3292
Zero-point energy: 104.3 kcal/mol
Entropy at 298.15 K (vibrations below 60 cm^-1 counted as 60): 393.2 J/(mol K)
Rotational constants (GHz): 3.770, 0.710, 0.627